## Electron affinities of radicals, calculated (gas phase, 298.15 K, ±2 kJ/mol)

radical: anion | electron affinity (kJ/mol)
C=CC1CCN([S])C1: C=CC1CCN([S-])C1 | 126.2
O=C1[CH]C([SiH3])CC=C1: O=C1C=CCC([SiH3])[CH-]1 | 174.0
CS(=O)(=O)[C]1CCCC1c1ccccc1: CS(=O)(=O)[C-]1CCCC1c1ccccc1 | 181.2
[CH2]S(=O)(=O)C1CCCC1c1ccccc1: [CH2-]S(=O)(=O)C1CCCC1c1ccccc1 | 223.1
COP(=O)(OC)Oc1cccc(C[S])c1: COP(=O)(OC)Oc1cccc(C[S-])c1 | 248.1
[CH2]C(=O)Oc1cc(C)nc(Cl)n1: [CH2-]C(=O)Oc1cc(C)nc(Cl)n1 | 268.6
[CH2]S(=O)(=O)C=CC[N+](=O)[O-]: [CH2-]S(=O)(=O)C=CC[N+](=O)[O-] | 268.8